## Conformers (computed, isolated molecules, atoms numbered as in the SMILES, hydrogens last, from a machine-learned potential, ±0.4 kJ/mol)

### CC(=O)Nc1ccc2cc(NC(C)=O)oc2c1

conformer: shape | ΔE (kJ/mol)
1: C1-C2-N4-C5 177°; C2-N4-C5-C6 -178°; C9-C10-N11-C12 -1°; C10-N11-C12-C13 -179° | 0.0
2: C1-C2-N4-C5 -177°; C2-N4-C5-C6 -3°; C9-C10-N11-C12 -1°; C10-N11-C12-C13 -178° | 5.4
3: C1-C2-N4-C5 178°; C2-N4-C5-C6 -179°; C9-C10-N11-C12 0°; C10-N11-C12-C13 0° | 10.7
4: C1-C2-N4-C5 178°; C2-N4-C5-C6 1°; C9-C10-N11-C12 0°; C10-N11-C12-C13 0° | 14.6
5: C1-C2-N4-C5 178°; C2-N4-C5-C6 -178°; C9-C10-N11-C12 -180°; C10-N11-C12-C13 0° | 15.2

### CC(=O)Nc1ccc2cc(S)oc2c1

1: C1-C2-N4-C5 178°; C2-N4-C5-C6 179°; C9-C10-S11-H22 -123° | 0.0
2: C1-C2-N4-C5 -177°; C2-N4-C5-C6 -2°; C9-C10-S11-H22 120° | 3.2
3: C1-C2-N4-C5 -177°; C2-N4-C5-C6 177°; C9-C10-S11-H22 -2° | 5.6
4: C1-C2-N4-C5 -178°; C2-N4-C5-C6 -3°; C9-C10-S11-H22 1° | 8.6

### CC(=O)Nc1ccc2ccoc2c1

1: C1-C2-N4-C5 176°; C2-N4-C5-C6 -177° | 0.0
2: C1-C2-N4-C5 -178°; C2-N4-C5-C6 -2° | 3.3
3: C1-C2-N4-C5 -4°; C2-N4-C5-C6 57° | 11.1
4: C1-C2-N4-C5 0°; C2-N4-C5-C6 180° | 15.8

### CC(=O)Oc1cc2ccc(C#N)cc2o1

1: C1-C2-O4-C5 -180°; C2-O4-C5-C6 0° | 0.0
2: C1-C2-O4-C5 -177°; C2-O4-C5-C6 -106° | 3.6
3: C1-C2-O4-C5 5°; C2-O4-C5-C6 -110° | 17.6

### CC(=O)Oc1cc2ccc(C(=O)O)cc2o1

1: C1-C2-O4-C5 -180°; C2-O4-C5-C6 0°; C9-C10-C11-O12 0°; C10-C11-O13-H23 -180° | 0.0
2: C1-C2-O4-C5 -180°; C2-O4-C5-C6 -1°; C9-C10-C11-O12 -179°; C10-C11-O13-H23 -180° | 0.1
3: C1-C2-O4-C5 -176°; C2-O4-C5-C6 -107°; C9-C10-C11-O12 0°; C10-C11-O13-H23 -180° | 3.4
4: C1-C2-O4-C5 -178°; C2-O4-C5-C6 -108°; C9-C10-C11-O12 -180°; C10-C11-O13-H23 180° | 3.8

### CC(=O)Oc1cc2ccc(C(C)(C)C)cc2o1

1: C1-C2-O4-C5 180°; C2-O4-C5-C6 1°; C9-C10-C11-C12 180° | 0.0
2: C1-C2-O4-C5 -180°; C2-O4-C5-C6 1°; C9-C10-C11-C12 0° | 1.3
3: C1-C2-O4-C5 -177°; C2-O4-C5-C6 -107°; C9-C10-C11-C12 -1° | 4.0
4: C1-C2-O4-C5 -4°; C2-O4-C5-C6 111°; C9-C10-C11-C12 -59° | 13.4
5: C1-C2-O4-C5 4°; C2-O4-C5-C6 -108°; C9-C10-C11-C12 3° | 14.8